Bonds broken and formed (computed, gas phase, 298.15 K, bond dissociation enthalpies in kcal/mol, machine-learned potential, ±0.5 kcal/mol):

CN(C)CN=CCC(N)=O + ammonia (N) -> CN(C)CN=CCN + formamide (NC=O); broken C-C in CN(C)CN=CCC(N)=O 77.8, N-H in ammonia (N) 107.2; formed C-N in CN(C)CN=CCN 75.1, C-H in formamide (NC=O) 93.8; ΔH 185.0 - 168.9 = 16.1 kcal/mol